Electron affinities of radicals, computed (gas phase, 298.15 K, from a machine-learned potential, ±1.8 kJ/mol):

radical,anion,electron affinity (kJ/mol)
CC=CB([O])O,CC=CB([O-])O,294.9